Geometry and vibrations (computed, gas phase, Å, at the energy minimum):

CCC/C=C\c1cccc(C=O)c1, C12H14O:

Vibrational wavenumbers, cm⁻¹: 32, 42, 85, 98, 136, 148, 215, 227, 244, 266, 291, 392, 426, 444, 463, 471, 574, 659, 666, 710, 750, 758, 792, 826, 885, 906, 927, 935, 948, 997, 1006, 1007, 1016, 1022, 1068, 1103, 1122, 1135, 1179, 1182, 1246, 1256, 1285, 1304, 1326, 1330, 1347, 1385, 1408, 1418, 1445, 1470, 1496, 1503, 1507, 1518, 1522, 1626, 1652, 1695, 1756, 2923, 3023, 3033, 3035, 3062, 3087, 3108, 3117, 3137, 3159, 3177, 3180, 3197, 3211
Zero-point energy: 143.1 kcal/mol
Entropy at 298.15 K (vibrations below 60 cm^-1 counted as 60): 468.9 J/(mol K)
Rotational constants (GHz): 1.030, 0.511, 0.354

27
CCC/C=C\c1cccc(C=O)c1
C 0.2693 1.5975 0.1788
H -0.3700 -3.2106 -0.7907
C -1.0047 -3.0476 -1.6625
H -0.3648 -1.4803 2.6866
H -1.0246 1.0691 -2.9881
H -0.4447 -3.3662 -2.5419
H 1.2970 3.4701 0.0217
H -0.6286 2.7501 -1.4210
O 0.8215 -0.9351 4.2174
C -0.5520 0.7730 -2.0573
H -1.8772 -3.6922 -1.5677
C -1.4012 -1.5833 -1.7746
H 0.3353 -0.9682 -2.8645
C 0.6322 0.4200 2.2686
H 2.3812 3.3143 2.2277
C -0.1843 -0.6729 -1.9486
H 1.9526 1.3288 3.6847
H -2.0775 -1.4410 -2.6202
H -0.6670 -0.2665 0.7148
C 0.3423 -0.7508 3.1221
C 0.0245 0.5085 1.0202
C 1.4941 1.4239 2.7109
C 1.7254 2.5216 1.8971
H 0.5147 -0.8316 -1.1268
C 1.1130 2.6080 0.6495
C -0.3482 1.7383 -1.1502
H -1.9583 -1.2770 -0.8859

CCOCOC(=O)[C@@H]1C[C@@H]1C#N, C8H11NO3:

Vibrational wavenumbers, cm⁻¹: 30, 45, 65, 75, 107, 129, 186, 207, 249, 266, 292, 318, 373, 466, 525, 549, 570, 635, 772, 797, 823, 847, 870, 893, 955, 962, 1010, 1057, 1060, 1098, 1114, 1134, 1148, 1184, 1191, 1212, 1225, 1304, 1318, 1323, 1384, 1402, 1408, 1439, 1459, 1491, 1494, 1510, 1520, 1534, 1785, 2296, 3021, 3044, 3052, 3097, 3135, 3138, 3148, 3166, 3197, 3217, 3268
Zero-point energy: 116.6 kcal/mol
Entropy at 298.15 K (vibrations below 60 cm^-1 counted as 60): 470.0 J/(mol K)
Rotational constants (GHz): 1.335, 0.641, 0.497

23
CCOCOC(=O)[C@@H]1C[C@@H]1C#N
C 1.4015 0.1326 -1.8308
N 0.0079 2.5398 0.4015
C -1.3959 -0.2080 2.3149
H 0.5404 -0.1015 -3.7796
C 1.4894 0.1890 -3.3337
H -2.4316 -0.0292 0.3812
H 1.0332 -2.4944 0.0711
H 2.3540 0.4066 -1.3670
O 1.0831 -1.2138 -1.4635
C -2.5321 0.2037 1.4290
H 0.6364 0.8088 -1.4504
H -1.9813 1.8717 2.7839
H -1.6077 -0.4718 3.3386
C -1.6148 1.2611 1.9729
O -0.0955 -0.8013 0.4498
C -0.2185 -0.9376 1.7715
H 1.9558 -0.9877 0.3831
C -0.7102 1.9537 1.0937
H -3.5280 0.1619 1.8395
O 0.5355 -1.5773 2.4621
H 1.7258 1.2027 -3.6526
H 2.2636 -0.4824 -3.6991
C 1.0889 -1.4265 -0.1159

NC(=O)[C@@H]1CCC=C[C@@H]1c1cccs1, C11H13NOS:

Vibrational wavenumbers, cm⁻¹: 29, 62, 78, 92, 142, 182, 210, 265, 276, 342, 356, 392, 418, 486, 517, 531, 568, 575, 591, 641, 663, 710, 731, 743, 761, 776, 850, 861, 878, 896, 920, 931, 987, 998, 1010, 1046, 1068, 1076, 1097, 1103, 1127, 1158, 1204, 1223, 1242, 1263, 1299, 1316, 1326, 1335, 1378, 1384, 1399, 1403, 1427, 1475, 1485, 1508, 1569, 1630, 1702, 1756, 3019, 3025, 3045, 3058, 3069, 3085, 3156, 3177, 3209, 3222, 3252, 3596, 3730
Zero-point energy: 138.8 kcal/mol
Entropy at 298.15 K (vibrations below 60 cm^-1 counted as 60): 468.3 J/(mol K)
Rotational constants (GHz): 0.817, 0.626, 0.445

27
NC(=O)[C@@H]1CCC=C[C@@H]1c1cccs1
C -1.2348 0.4534 1.3619
N 0.9352 2.2489 0.9998
H -0.3921 -0.1416 1.7261
H -3.3696 0.1844 1.2095
H -0.6210 0.2882 -2.0108
O 0.3119 2.7299 -1.1156
C -1.5602 -1.2541 -0.8885
C -0.5618 -0.1353 -1.0061
C 0.8522 -0.6299 -0.8477
H -1.3969 1.2665 2.0705
C 3.1664 -0.7960 -1.0483
H -3.1140 -2.2086 0.1255
C 0.1602 2.0704 -0.1031
H 1.9357 0.6704 -2.1730
C -2.4147 -1.3815 0.1286
H 4.1498 -0.5569 -1.4224
H 1.7466 2.8306 0.8876
H -2.5806 -1.0029 2.2179
S 1.2615 -1.9081 0.2360
C 2.9295 -1.7745 -0.1252
H -1.8188 1.4830 -0.4197
C -2.4717 -0.4359 1.2920
C 1.9744 -0.1423 -1.4625
C -0.9190 1.0058 -0.0224
H 0.9477 1.5598 1.7276
H -1.5556 -1.9908 -1.6825
H 3.6398 -2.4331 0.3448

NC(=O)[C@@H]1CCC=C[C@H]1c1cccs1, C11H13NOS:

Vibrational wavenumbers, cm⁻¹: 29, 45, 54, 88, 123, 171, 193, 272, 285, 325, 342, 389, 413, 478, 529, 538, 566, 604, 607, 644, 659, 709, 728, 737, 764, 772, 846, 858, 876, 890, 917, 946, 986, 1006, 1010, 1052, 1062, 1093, 1098, 1104, 1122, 1174, 1213, 1220, 1229, 1244, 1281, 1301, 1317, 1351, 1368, 1378, 1398, 1424, 1433, 1484, 1485, 1501, 1581, 1632, 1699, 1764, 3016, 3018, 3031, 3052, 3067, 3102, 3155, 3176, 3208, 3224, 3253, 3582, 3713
Zero-point energy: 138.7 kcal/mol
Entropy at 298.15 K (vibrations below 60 cm^-1 counted as 60): 473.8 J/(mol K)
Rotational constants (GHz): 0.923, 0.527, 0.402

27
NC(=O)[C@@H]1CCC=C[C@H]1c1cccs1
S 1.5048 -0.6838 1.8413
C -0.3749 0.9506 2.3912
C -0.5694 -1.8034 -2.4204
H 1.4440 3.1960 -0.4764
C -1.0313 -1.7455 0.0337
H 1.0967 -0.2385 -1.0084
H -1.2859 1.5266 2.3228
H -1.6032 0.0957 -2.3593
H 0.4440 1.7085 4.3074
H -1.6458 0.2968 0.1650
C -0.7127 -0.2763 0.1519
H -1.3306 -2.2496 0.9447
H 2.0615 1.6161 -0.2029
C 0.5628 1.0542 3.4579
H -1.2535 -2.1466 -3.1986
C -0.5797 -0.2811 -2.3523
H -1.1745 -3.4867 -1.1059
C 0.0947 0.1976 -1.0716
N 1.4073 2.2120 -0.6776
C -0.9521 -2.4266 -1.1106
O -0.7522 2.4228 -1.3212
C -0.0056 0.0476 1.4349
C 1.6348 0.2286 3.2885
C 0.1923 1.7105 -1.0364
H 0.4222 -2.1633 -2.7130
H -0.0772 0.1438 -3.2216
H 2.4836 0.0940 3.9371

O=C[C@@H](CO)COC(F)(F)F, C5H7F3O3:

Vibrational wavenumbers, cm⁻¹: 21, 49, 76, 130, 140, 166, 197, 250, 312, 367, 441, 443, 508, 556, 617, 627, 635, 718, 835, 883, 932, 940, 1004, 1086, 1099, 1122, 1165, 1196, 1227, 1257, 1273, 1301, 1319, 1376, 1397, 1424, 1430, 1447, 1513, 1526, 1778, 2933, 3026, 3048, 3060, 3104, 3118, 3809
Zero-point energy: 81.3 kcal/mol
Entropy at 298.15 K (vibrations below 60 cm^-1 counted as 60): 439.4 J/(mol K)
Rotational constants (GHz): 2.122, 0.547, 0.510

18
O=C[C@@H](CO)COC(F)(F)F
H -1.2260 -0.4403 -1.5723
F 2.7955 1.1012 1.7813
C -0.2978 -1.8204 -0.2877
C 2.2777 1.2098 0.5748
H -1.3023 0.0614 1.4293
C -1.7432 0.1031 0.4314
H -1.9877 1.1418 0.2125
O 1.1610 0.4708 0.5246
F 3.1924 0.8107 -0.3168
H 0.5456 -2.2040 -0.8895
H 1.1493 0.1179 -1.5150
O -0.8213 -2.5201 0.5452
H -2.7542 -1.5044 0.6952
H 0.1802 1.5084 -0.9794
F 2.0428 2.5028 0.3277
O -2.9527 -0.6207 0.3723
C -0.7356 -0.4060 -0.5924
C 0.4761 0.4879 -0.7410

CP(C)[C@@H]1CC[C@@H]1/N=N/c1c(N)cccc1Cl, C12H17ClN3P:

Vibrational wavenumbers, cm⁻¹: 12, 33, 51, 67, 82, 105, 134, 156, 177, 195, 202, 209, 217, 253, 277, 305, 324, 349, 362, 409, 431, 445, 472, 506, 560, 574, 584, 597, 656, 687, 696, 723, 731, 747, 795, 822, 827, 871, 875, 890, 896, 920, 938, 956, 964, 968, 981, 991, 1044, 1069, 1088, 1120, 1133, 1183, 1212, 1218, 1232, 1248, 1256, 1271, 1284, 1286, 1315, 1328, 1331, 1355, 1369, 1466, 1468, 1474, 1477, 1477, 1480, 1490, 1499, 1540, 1597, 1620, 1655, 3021, 3023, 3038, 3063, 3072, 3083, 3109, 3110, 3120, 3123, 3123, 3139, 3176, 3198, 3226, 3520, 3686
Zero-point energy: 172.2 kcal/mol
Entropy at 298.15 K (vibrations below 60 cm^-1 counted as 60): 569.8 J/(mol K)
Rotational constants (GHz): 0.640, 0.218, 0.199

34
CP(C)[C@@H]1CC[C@@H]1/N=N/c1c(N)cccc1Cl
C 2.8775 -0.1640 1.1015
H 0.6373 -2.4203 -2.5378
C -3.1694 3.7180 0.0534
C -1.8213 1.8202 0.7397
H 1.5562 -1.5186 2.2111
C 1.7257 -1.6405 0.0269
N 0.6682 0.5745 0.3109
H 0.8590 -4.4295 0.7866
H -4.0806 4.2919 0.1458
H 3.0559 -2.3324 1.7222
H -0.3870 -4.7230 -0.4232
C 2.3345 -1.5657 1.4500
C 0.4949 -4.1257 -0.1946
H -2.3005 5.0226 -1.4411
H -0.9148 0.1083 1.3650
H -2.5301 0.3414 1.9260
Cl 0.1791 3.9077 -2.0614
C -0.8144 2.2204 -0.1760
H -3.7642 2.2790 1.5198
P 0.0380 -2.3457 -0.1537
C -2.1814 4.1356 -0.8396
H -1.1153 -2.5385 -2.2836
H 2.2505 0.3099 -1.0359
H 1.2657 -4.3308 -0.9396
C 1.8928 -0.0970 -0.0905
H 2.4160 -2.1253 -0.6686
H 3.9045 -0.1993 0.7441
C -0.2027 -2.0460 -1.9499
H -0.3115 -0.9761 -2.1289
N -1.6855 0.7317 1.5499
H 2.7772 0.6219 1.8465
C -2.9967 2.5887 0.8228
C -1.0318 3.3818 -0.9450
N 0.3743 1.5247 -0.4531